Enthalpies of isomers of C12H20S, computed (gas phase, 298.15 K, ±1 kJ/mol)

isomer,enthalpy above the lowest of these (kJ/mol)
C(=C\[C@@H]1CCCCS1)/C1CCCC1,0.0
C(=C/[C@@H]1CCCCS1)/C1CCCC1,11.2